Computed bond dissociation enthalpies (isolated molecules, 298.15 K, some bonds left out, ±0.02 eV)

COP(=O)(OC)OCCCC(C)=O:

bond	radicals formed	bond dissociation enthalpy (eV)
C-O	[CH3] + COP([O])(=O)OCCCC(C)=O	3.934
O-P	C[O] + CO[P](=O)OCCCC(C)=O	4.826
O-P	CO[P](=O)OC + CC(=O)CCC[O]	4.933
C-O	COP([O])(=O)OC + [CH2]CCC(C)=O	4.093
C-C	[CH2]OP(=O)(OC)OC + [CH2]CC(C)=O	4.006
C-C	[CH2]COP(=O)(OC)OC + [CH2]C(C)=O	3.794
C-C	[CH2]CCOP(=O)(OC)OC + C[C]=O	3.717
C-C	COP(=O)(OC)OCCC[C]=O + [CH3]	3.712
C-H	[CH2]OP(=O)(OC)OCCCC(C)=O + [H]	4.284
C-H	COP(=O)(OC)O[CH]CCC(C)=O + [H]	4.296
C-H	COP(=O)(OC)OC[CH]CC(C)=O + [H]	4.363
C-H	COP(=O)(OC)OCC[CH]C(C)=O + [H]	4.081
C-H	[CH2]C(=O)CCCOP(=O)(OC)OC + [H]	4.187

O=C(F)C(=O)Oc1ccccc1:

bond	radicals formed	bond dissociation enthalpy (eV)
C-F	O=[C]C(=O)Oc1ccccc1 + [F]	5.056
C-O	O=[C]C(=O)F + [O]c1ccccc1	3.218
C-O	[O]C(=O)C(=O)F + [c]1ccccc1	4.465
C-H	O=C(F)C(=O)Oc1[c]cccc1 + [H]	4.988
C-H	O=C(F)C(=O)Oc1c[c]ccc1 + [H]	4.914
C-H	O=C(F)C(=O)Oc1cc[c]cc1 + [H]	4.927

C=CC1CC(C(N)=O)CCC1CN:

bond	radicals formed	bond dissociation enthalpy (eV)
C-C	[CH]=C + NCC1[CH]CC(C(N)=O)CC1	4.308
C-C	C=CC1C[CH]CCC1CN + N[C]=O	3.733
C-N	C=CC1CC([C]=O)CCC1CN + [NH2]	4.266
C-C	C=CC1[CH]CCC(C(N)=O)C1 + [CH2]N	3.567
C-N	[CH2]C1CCC(C(N)=O)CC1C=C + [NH2]	3.691
C-H	[CH]=CC1CC(C(N)=O)CCC1CN + [H]	4.856
C-H	C=[C]C1CC(C(N)=O)CCC1CN + [H]	4.661
C-H	C=C[C]1CC(C(N)=O)CCC1CN + [H]	3.631
C-H	C=CC1[CH]C(C(N)=O)CCC1CN + [H]	4.268
C-H	C=CC1C[C](C(N)=O)CCC1CN + [H]	3.994
N-H	C=CC1CC(C([NH])=O)CCC1CN + [H]	4.844
C-H	C=CC1CC(C(N)=O)[CH]CC1CN + [H]	4.322
C-H	C=CC1CC(C(N)=O)C[CH]C1CN + [H]	4.310
C-H	C=CC1CC(C(N)=O)CC[C]1CN + [H]	4.267
C-H	C=CC1CC(C(N)=O)CCC1[CH]N + [H]	4.030
N-H	C=CC1CC(C(N)=O)CCC1C[NH] + [H]	4.311

CC(=O)Oc1cocc1S:

bond	radicals formed	bond dissociation enthalpy (eV)
C-C	[CH3] + O=[C]Oc1cocc1S	4.154
C-O	C[C]=O + [O]c1cocc1S	3.046
C-O	CC([O])=O + Sc1[c]coc1	4.565
C-S	CC(=O)Oc1[c]coc1 + [SH]	4.123
C-H	[CH2]C(=O)Oc1cocc1S + [H]	4.274
C-H	CC(=O)Oc1[c]occ1S + [H]	5.243
C-H	CC(=O)Oc1co[c]c1S + [H]	5.228
S-H	CC(=O)Oc1cocc1[S] + [H]	3.380

O=CC1CO1:

bond	radicals formed	bond dissociation enthalpy (eV)
C-C	[CH]=O + [CH]1CO1	3.832
C-H	O=[C]C1CO1 + [H]	3.956
C-H	O=C[C]1CO1 + [H]	4.215
C-H	O=CC1[CH]O1 + [H]	4.505

CC(=O)Nc1c(COc2cnc3ccnnc3c2)ccnc1O:

bond	radicals formed	bond dissociation enthalpy (eV)
C-C	[CH3] + O=[C]Nc1c(COc2cnc3ccnnc3c2)ccnc1O	3.921
C-N	C[C]=O + [NH]c1c(COc2cnc3ccnnc3c2)ccnc1O	3.534
C-N	CC([NH])=O + Oc1[c]c(COc2cnc3ccnnc3c2)ccn1	4.924
C-C	CC(=O)Nc1[c]ccnc1O + [CH2]Oc1cnc2ccnnc2c1	4.451
C-O	[CH2]c1ccnc(O)c1NC(C)=O + [O]c1cnc2ccnnc2c1	2.636
C-O	CC(=O)Nc1c(C[O])ccnc1O + [c]1cnc2ccnnc2c1	4.517
C-O	CC(=O)Nc1[c]nccc1COc1cnc2ccnnc2c1 + [OH]	5.004
C-H	[CH2]C(=O)Nc1c(COc2cnc3ccnnc3c2)ccnc1O + [H]	4.383
N-H	CC(=O)[N]c1c(COc2cnc3ccnnc3c2)ccnc1O + [H]	4.266
C-H	CC(=O)Nc1c([CH]Oc2cnc3ccnnc3c2)ccnc1O + [H]	3.805
C-H	CC(=O)Nc1c(COc2[c]nc3ccnnc3c2)ccnc1O + [H]	4.649
C-H	CC(=O)Nc1c(COc2cnc3[c]cnnc3c2)ccnc1O + [H]	4.924
C-H	CC(=O)Nc1c(COc2cnc3c[c]nnc3c2)ccnc1O + [H]	4.798
C-H	CC(=O)Nc1c(COc2[c]c3nnccc3nc2)ccnc1O + [H]	4.990
C-H	CC(=O)Nc1c(COc2cnc3ccnnc3c2)[c]cnc1O + [H]	4.998
C-H	CC(=O)Nc1c(COc2cnc3ccnnc3c2)c[c]nc1O + [H]	4.761
O-H	CC(=O)Nc1c(COc2cnc3ccnnc3c2)ccnc1[O] + [H]	3.964

CSC1COC([N+](=O)[O-])C1:

bond	radicals formed	bond dissociation enthalpy (eV)
C-S	[CH3] + O=[N+]([O-])C1CC([S])CO1	3.238
C-S	C[S] + O=[N+]([O-])C1C[CH]CO1	3.067
C-H	[CH2]SC1COC([N+](=O)[O-])C1 + [H]	4.089
C-H	CS[C]1COC([N+](=O)[O-])C1 + [H]	3.998
C-H	CSC1[CH]OC([N+](=O)[O-])C1 + [H]	4.178
C-H	CSC1CO[C]([N+](=O)[O-])C1 + [H]	4.012
C-H	CSC1[CH]C([N+](=O)[O-])OC1 + [H]	4.237
C-N	CSC1C[CH]OC1 + O=[N+][O-]	2.594

NCCc1nnsn1:

bond	radicals formed	bond dissociation enthalpy (eV)
C-N	[NH2] + [CH2]Cc1nnsn1	3.760
C-C	[CH2]N + [CH2]c1nnsn1	3.188
C-C	[CH2]CN + [c]1nnsn1	4.803
N-H	[NH]CCc1nnsn1 + [H]	4.349
C-H	N[CH]Cc1nnsn1 + [H]	3.945
C-H	NC[CH]c1nnsn1 + [H]	3.912